Conformers (computed, isolated molecules, atoms numbered as in the SMILES, hydrogens last, ±0.1 kcal/mol)

**CN1CSC[C@@H](/C=C(\NS(=O)(=O)c2cnno2)c2nnco2)C1**

conformer,shape,ΔE (kcal/mol)
1,C5-C6-C7-C8 -120°; C7-C8-N9-S10 -82°; C8-N9-S10-O11 -178°; N9-S10-C13-C14 99°; C7-C8-C18-N19 -177°; C1 on N2 axial; C7 on C6 equatorial,0.00
2,C5-C6-C7-C8 -117°; C7-C8-N9-S10 65°; C8-N9-S10-O11 134°; N9-S10-C13-C14 128°; C7-C8-C18-N19 176°; C1 on N2 axial; C7 on C6 equatorial,0.82
3,C5-C6-C7-C8 -118°; C7-C8-N9-S10 83°; C8-N9-S10-O11 173°; N9-S10-C13-C14 106°; C7-C8-C18-N19 177°; C1 on N2 equatorial; C7 on C6 equatorial,1.19
4,C5-C6-C7-C8 -120°; C7-C8-N9-S10 -86°; C8-N9-S10-O11 180°; N9-S10-C13-C14 99°; C7-C8-C18-N19 2°; C1 on N2 axial; C7 on C6 equatorial,1.74
5,C5-C6-C7-C8 109°; C7-C8-N9-S10 -87°; C8-N9-S10-O11 53°; N9-S10-C13-C14 -105°; C7-C8-C18-N19 -173°; C1 on N2 axial; C7 on C6 equatorial,3.10

**NC(=O)[C@@H](CO)CS**

conformer,shape,ΔE (kcal/mol)
1,H9-N1-C2-O3 -9°; N1-C2-C4-C5 168°; C2-C4-C5-O6 65°; C4-C5-O6-H14 -65°; C2-C4-C7-S8 77°; hydrogen bond O6-H···O3 2.05 Å,0.00
2,H9-N1-C2-O3 -166°; N1-C2-C4-C5 137°; C2-C4-C5-O6 66°; C4-C5-O6-H14 -52°; C2-C4-C7-S8 65°; hydrogen bond O6-H···O3 1.97 Å,0.12
3,H9-N1-C2-O3 -1°; N1-C2-C4-C5 42°; C2-C4-C5-O6 -74°; C4-C5-O6-H14 178°; C2-C4-C7-S8 -70°; hydrogen bond N1-H···O6 2.03 Å,0.76
4,H9-N1-C2-O3 -8°; N1-C2-C4-C5 172°; C2-C4-C5-O6 66°; C4-C5-O6-H14 -66°; C2-C4-C7-S8 86°; hydrogen bond O6-H···O3 2.08 Å,1.08
5,H9-N1-C2-O3 166°; N1-C2-C4-C5 59°; C2-C4-C5-O6 -74°; C4-C5-O6-H14 -178°; C2-C4-C7-S8 170°; hydrogen bond N1-H···O6 2.06 Å,2.19

**COc1nc(C(F)(F)F)cs1**

conformer,shape,ΔE (kcal/mol)
1,C1-O2-C3-N4 0°; N4-C5-C6-F7 180°,0.00
2,C1-O2-C3-N4 0°; N4-C5-C6-F7 -1°,2.13
3,C1-O2-C3-N4 -180°; N4-C5-C6-F7 -180°,3.52

**CC(C)(C)[C@@H](Sc1ccnnc1)c1ccccc1C#N**

conformer,shape,ΔE (kcal/mol)
1,C1-C2-C5-S6 180°; C2-C5-S6-C7 -173°; C5-S6-C7-C8 25°; C2-C5-C13-C14 -79°,0.00
2,C1-C2-C5-S6 59°; C2-C5-S6-C7 -179°; C5-S6-C7-C8 -152°; C2-C5-C13-C14 -79°,0.88
3,C1-C2-C5-S6 60°; C2-C5-S6-C7 -98°; C5-S6-C7-C8 -37°; C2-C5-C13-C14 -76°,2.24
4,C1-C2-C5-S6 60°; C2-C5-S6-C7 -94°; C5-S6-C7-C8 -38°; C2-C5-C13-C14 -75°,2.25

**CP(C)c1cc(SC(=O)[C@@H]2[C@@H](NN)N2C=O)cc(C(=O)O)c1**

conformer,shape,ΔE (kcal/mol)
1,C1-P2-C4-C5 53°; C5-C6-S7-C8 58°; C6-S7-C8-O9 9°; S7-C8-C10-C11 -165°; C10-C11-N12-N13 144°,0.00
2,C1-P2-C4-C5 -73°; C5-C6-S7-C8 59°; C6-S7-C8-O9 -4°; S7-C8-C10-C11 -134°; C10-C11-N12-N13 145°,0.08
3,C1-P2-C4-C5 -162°; C5-C6-S7-C8 63°; C6-S7-C8-O9 10°; S7-C8-C10-C11 -163°; C10-C11-N12-N13 144°,0.21
4,C1-P2-C4-C5 51°; C5-C6-S7-C8 58°; C6-S7-C8-O9 11°; S7-C8-C10-C11 -166°; C10-C11-N12-N13 157°,2.04
5,C1-P2-C4-C5 -131°; C5-C6-S7-C8 -85°; C6-S7-C8-O9 3°; S7-C8-C10-C11 63°; C10-C11-N12-N13 157°,2.27

**CP(C)c1cc(SC(=O)[C@@H]2[C@H](NN)N2C=O)cc(C(=O)O)c1**

conformer,shape,ΔE (kcal/mol)
1,C1-P2-C4-C5 -174°; C5-C6-S7-C8 61°; C6-S7-C8-O9 1°; S7-C8-C10-C11 71°; C10-C11-N12-N13 -152°,0.00
2,C1-P2-C4-C5 71°; C5-C6-S7-C8 68°; C6-S7-C8-O9 -3°; S7-C8-C10-C11 -144°; C10-C11-N12-N13 -152°; hydrogen bond N12-H···O9 2.14 Å,0.20
3,C1-P2-C4-C5 69°; C5-C6-S7-C8 71°; C6-S7-C8-O9 -2°; S7-C8-C10-C11 -144°; C10-C11-N12-N13 -151°; hydrogen bond N12-H···O9 2.15 Å,0.22
4,C1-P2-C4-C5 -12°; C5-C6-S7-C8 93°; C6-S7-C8-O9 168°; S7-C8-C10-C11 174°; C10-C11-N12-N13 -148°; hydrogen bond N12-H···O9 2.09 Å,2.05
5,C1-P2-C4-C5 -174°; C5-C6-S7-C8 -113°; C6-S7-C8-O9 -4°; S7-C8-C10-C11 132°; C10-C11-N12-N13 86°,2.62